## Vibrations of C[C@H](CCc1ccccc1)OC(=O)CCCl, C13H17ClO2, computed (gas phase, harmonic)

Harmonic vibrations (cm^-1): 18, 31, 43, 66, 80, 93, 104, 125, 165, 190, 228, 235, 271, 286, 348, 370, 412, 422, 455, 487, 514, 576, 592, 628, 687, 710, 758, 770, 786, 795, 839, 861, 881, 922, 940, 952, 978, 988, 1005, 1018, 1029, 1037, 1051, 1074, 1094, 1109, 1132, 1159, 1172, 1173, 1199, 1217, 1234, 1236, 1264, 1300, 1309, 1324, 1345, 1362, 1378, 1384, 1410, 1414, 1422, 1469, 1477, 1486, 1494, 1497, 1498, 1505, 1533, 1631, 1652, 1781, 3034, 3038, 3043, 3068, 3077, 3080, 3093, 3111, 3118, 3126, 3131, 3167, 3172, 3175, 3186, 3193, 3206
Zero-point energy: 726.7 kJ/mol
Entropy at 298.15 K (vibrations below 60 cm^-1 counted as 60): 542.9 J/(mol K)
Rotational constants (GHz): 0.617, 0.369, 0.266